Electron affinities of radicals (computed, isolated molecules, 298.15 K, ±0.5 kcal/mol):

radical: anion, electron affinity (kcal/mol)
CN(C)CNC(=O)OCC[NH]: CN(C)CNC(=O)OCC[NH-], 22.7
CN(C)C[N]C(=O)OCCN: CN(C)C[N-]C(=O)OCCN, 67.0
O=[N+]([O-])NC(=S)[N]C1CC1: O=[N+]([O-])NC(=S)[N-]C1CC1, 78.5